Vibrations (calculated, isolated molecules, harmonic)

COC(=O)[C@]1(C(C)=O)CCC[C@H]2CS[C@H](Cl)[C@H]21, C12H17ClO3S

Vibrational wavenumbers, cm⁻¹: 46, 50, 71, 92, 105, 124, 152, 158, 162, 165, 187, 210, 239, 262, 292, 317, 329, 331, 360, 397, 412, 462, 499, 530, 572, 604, 620, 670, 731, 740, 760, 795, 806, 829, 882, 897, 911, 938, 948, 969, 1015, 1021, 1036, 1054, 1063, 1084, 1095, 1139, 1157, 1176, 1186, 1202, 1212, 1220, 1232, 1246, 1260, 1268, 1277, 1303, 1324, 1330, 1354, 1370, 1381, 1386, 1395, 1411, 1471, 1476, 1485, 1488, 1492, 1496, 1499, 1507, 1508, 1767, 1789, 3016, 3031, 3044, 3057, 3064, 3065, 3065, 3073, 3081, 3086, 3120, 3121, 3122, 3125, 3148, 3169, 3184
Zero-point energy: 174.9 kcal/mol
Entropy at 298.15 K (vibrations below 60 cm^-1 counted as 60): 553.8 J/(mol K)
Rotational constants (GHz): 0.576, 0.347, 0.273

COC(=O)[C@]1(C(C)=O)CCCOCC1, C10H16O4

Vibrational wavenumbers, cm⁻¹: 48, 56, 94, 118, 146, 154, 166, 174, 202, 216, 247, 260, 302, 343, 354, 381, 397, 462, 472, 542, 592, 610, 635, 743, 790, 810, 859, 868, 898, 922, 939, 982, 1023, 1035, 1037, 1068, 1088, 1092, 1144, 1180, 1186, 1196, 1218, 1230, 1254, 1271, 1275, 1303, 1317, 1361, 1369, 1393, 1396, 1399, 1414, 1421, 1471, 1476, 1477, 1485, 1487, 1496, 1497, 1508, 1511, 1520, 1766, 1790, 3003, 3007, 3036, 3044, 3046, 3065, 3070, 3083, 3086, 3106, 3110, 3121, 3127, 3148, 3169, 3180
Zero-point energy: 160.6 kcal/mol
Entropy at 298.15 K (vibrations below 60 cm^-1 counted as 60): 494.4 J/(mol K)
Rotational constants (GHz): 0.849, 0.687, 0.546

COC(=O)[C@]1(C(C)=O)CCOC[C@H]1/C=C/C1CCCCCCC1, C19H30O4

Vibrational wavenumbers, cm⁻¹: 19, 25, 36, 38, 54, 75, 88, 95, 102, 115, 131, 145, 160, 173, 182, 203, 213, 238, 257, 281, 285, 295, 312, 329, 338, 356, 371, 411, 420, 427, 461, 475, 490, 520, 521, 542, 581, 628, 655, 707, 735, 754, 767, 801, 808, 825, 831, 856, 870, 895, 912, 921, 934, 947, 966, 972, 986, 1002, 1008, 1014, 1024, 1034, 1048, 1066, 1084, 1086, 1109, 1117, 1123, 1131, 1153, 1157, 1160, 1179, 1185, 1190, 1211, 1216, 1227, 1242, 1244, 1261, 1266, 1278, 1286, 1292, 1310, 1320, 1331, 1332, 1335, 1339, 1346, 1368, 1371, 1379, 1384, 1388, 1393, 1395, 1396, 1404, 1410, 1421, 1422, 1466, 1475, 1484, 1485, 1487, 1489, 1494, 1496, 1496, 1498, 1504, 1508, 1510, 1514, 1527, 1712, 1768, 1787, 2968, 2994, 3010, 3012, 3012, 3017, 3026, 3033, 3037, 3044, 3046, 3051, 3054, 3062, 3066, 3069, 3071, 3075, 3080, 3080, 3098, 3102, 3109, 3112, 3122, 3131, 3148, 3166, 3180, 3182
Zero-point energy: 294.2 kcal/mol
Entropy at 298.15 K (vibrations below 60 cm^-1 counted as 60): 680.7 J/(mol K)
Rotational constants (GHz): 0.559, 0.114, 0.111

COC(=O)[C@]1(C(C)=O)CCOC[C@@H]1/C=C\C1CCCCCCC1, C19H30O4

Vibrational wavenumbers, cm⁻¹: 23, 29, 36, 48, 69, 72, 83, 101, 128, 130, 145, 152, 175, 190, 203, 210, 219, 245, 262, 273, 291, 312, 320, 327, 329, 366, 415, 419, 425, 435, 443, 487, 489, 514, 536, 575, 597, 609, 642, 711, 718, 766, 771, 783, 792, 803, 826, 863, 874, 889, 891, 919, 927, 937, 955, 972, 994, 1000, 1008, 1016, 1019, 1030, 1043, 1058, 1084, 1100, 1106, 1114, 1127, 1138, 1142, 1156, 1157, 1178, 1184, 1196, 1209, 1213, 1221, 1230, 1261, 1265, 1270, 1278, 1287, 1290, 1296, 1302, 1316, 1330, 1334, 1346, 1363, 1367, 1375, 1384, 1387, 1391, 1395, 1396, 1398, 1405, 1413, 1421, 1448, 1474, 1476, 1482, 1486, 1489, 1490, 1493, 1494, 1497, 1498, 1504, 1506, 1512, 1514, 1525, 1698, 1768, 1794, 2969, 3009, 3018, 3022, 3025, 3028, 3030, 3034, 3038, 3044, 3046, 3056, 3058, 3062, 3065, 3067, 3069, 3073, 3077, 3089, 3104, 3109, 3111, 3116, 3120, 3124, 3146, 3161, 3162, 3177
Zero-point energy: 294.6 kcal/mol
Entropy at 298.15 K (vibrations below 60 cm^-1 counted as 60): 670.4 J/(mol K)
Rotational constants (GHz): 0.456, 0.153, 0.132

COC(=O)[C@]1(C(C)=O)N[C@H]([C@H](F)n2cnnn2)C[C@H]1/C=N/O, C11H15FN6O4

Vibrational wavenumbers, cm⁻¹: 31, 38, 52, 57, 71, 83, 92, 102, 104, 118, 153, 157, 167, 174, 199, 220, 225, 255, 270, 299, 307, 324, 358, 382, 403, 415, 440, 473, 517, 551, 575, 586, 615, 669, 711, 728, 747, 778, 786, 843, 869, 877, 921, 944, 950, 963, 978, 981, 987, 1014, 1020, 1044, 1054, 1071, 1093, 1098, 1114, 1131, 1168, 1182, 1188, 1196, 1217, 1219, 1226, 1255, 1269, 1278, 1301, 1304, 1309, 1340, 1354, 1372, 1394, 1395, 1421, 1451, 1466, 1467, 1476, 1484, 1485, 1494, 1500, 1502, 1516, 1698, 1776, 1785, 3027, 3055, 3074, 3080, 3109, 3111, 3120, 3136, 3137, 3163, 3168, 3194, 3313, 3512, 3841
Zero-point energy: 178.3 kcal/mol
Entropy at 298.15 K (vibrations below 60 cm^-1 counted as 60): 637.5 J/(mol K)
Rotational constants (GHz): 0.457, 0.225, 0.194

COC(=O)[C@]1(C(C)=O)N[C@H]([C@H](F)n2cnnn2)C[C@@H]1/C=N/O, C11H15FN6O4

Vibrational wavenumbers, cm⁻¹: 23, 34, 45, 53, 64, 67, 77, 80, 105, 115, 131, 135, 150, 169, 195, 212, 224, 239, 255, 300, 319, 321, 345, 386, 411, 412, 427, 451, 482, 526, 542, 610, 622, 646, 677, 728, 738, 770, 801, 820, 823, 874, 910, 933, 955, 965, 979, 986, 1006, 1030, 1036, 1048, 1068, 1091, 1110, 1120, 1124, 1154, 1168, 1185, 1194, 1197, 1212, 1217, 1229, 1260, 1279, 1288, 1290, 1299, 1316, 1335, 1348, 1386, 1393, 1395, 1421, 1442, 1462, 1474, 1477, 1486, 1496, 1497, 1505, 1510, 1514, 1700, 1776, 1792, 3030, 3045, 3060, 3070, 3079, 3117, 3135, 3141, 3147, 3157, 3165, 3190, 3303, 3516, 3841
Zero-point energy: 177.9 kcal/mol
Entropy at 298.15 K (vibrations below 60 cm^-1 counted as 60): 651.0 J/(mol K)
Rotational constants (GHz): 0.466, 0.192, 0.169